# Calculated reaction energies (isolated molecules, 298.15 K, ±0.04 eV)

{"reaction": "CC(C)(CCl)c1cccc(NC(=O)CC(F)(F)F)c1 + Cl → CC(C)(C)c1cccc(NC(=O)CC(F)(F)F)c1 + ClCl", "heat_of_reaction_ev": 1.245}
{"reaction": "CC(C)(C)c1cc(Cl)cc(NC(=O)CC(F)(F)F)c1 + Cl → CC(C)(C)c1cccc(NC(=O)CC(F)(F)F)c1 + ClCl", "heat_of_reaction_ev": 1.276}
{"reaction": "CC(C)(C)c1ccc([N+](=O)[O-])c(NC(=O)CC(F)(F)F)c1 + O → CC(C)(C)c1cccc(NC(=O)CC(F)(F)F)c1 + O[N+](=O)[O-]", "heat_of_reaction_ev": 1.320}
{"reaction": "CC(=O)Nc1cccc(C(C)(C)C)c1 + CC(F)(F)F → CC(C)(C)c1cccc(NC(=O)CC(F)(F)F)c1 + C", "heat_of_reaction_ev": 0.075}
{"reaction": "CC(C)(C)c1cccc(N)c1 + O=C(O)CC1CC1 → CC(C)(C)c1cccc(NC(=O)CC2CC2)c1 + O", "heat_of_reaction_ev": -0.146}
{"reaction": "CC(C)(C)c1cccc(NC(=O)CC2(Cl)CC2)c1 + Cl → CC(C)(C)c1cccc(NC(=O)CC2CC2)c1 + ClCl", "heat_of_reaction_ev": 1.268}
{"reaction": "CC(C)(C)c1ccc(Cl)c(NC(=O)CC2CC2)c1 + Cl → CC(C)(C)c1cccc(NC(=O)CC2CC2)c1 + ClCl", "heat_of_reaction_ev": 1.340}
{"reaction": "CC(C)CC(=O)Nc1cccc(C(C)(C)C)c1 → CC(C)(C)c1cccc(NC(=O)CC2CC2)c1 + [H][H]", "heat_of_reaction_ev": 1.629}
{"reaction": "CC(C)(C)c1cc(NC(=O)CC=O)cc([N+](=O)[O-])c1 + O → CC(C)(C)c1cccc(NC(=O)CC=O)c1 + O[N+](=O)[O-]", "heat_of_reaction_ev": 1.354}
{"reaction": "CC(C)(CCl)c1cccc(NC(=O)CC=O)c1 + Cl → CC(C)(C)c1cccc(NC(=O)CC=O)c1 + ClCl", "heat_of_reaction_ev": 1.249}
{"reaction": "CC(C)(C)c1cc(NC(=O)CC=O)ccc1Cl + Cl → CC(C)(C)c1cccc(NC(=O)CC=O)c1 + ClCl", "heat_of_reaction_ev": 1.120}
{"reaction": "CC(C)(C)c1cccc(NC(=O)C(Cl)C=O)c1 + Cl → CC(C)(C)c1cccc(NC(=O)CC=O)c1 + ClCl", "heat_of_reaction_ev": 1.073}
{"reaction": "CC(C)(C)c1cccc(N)c1 + NCCC(=O)O → CC(C)(C)c1cccc(NC(=O)CCN)c1 + O", "heat_of_reaction_ev": -0.160}
{"reaction": "CC(C)(C)c1cccc(NC(=O)C(Cl)CN)c1 + Cl → CC(C)(C)c1cccc(NC(=O)CCN)c1 + ClCl", "heat_of_reaction_ev": 1.228}
{"reaction": "CC(C)C + Cc1cccc(NC(=O)CCN)c1 → CC(C)(C)c1cccc(NC(=O)CCN)c1 + C", "heat_of_reaction_ev": -0.130}
{"reaction": "CC(C)(C)c1ccc(Cl)c(NC(=O)CCN)c1 + Cl → CC(C)(C)c1cccc(NC(=O)CCN)c1 + ClCl", "heat_of_reaction_ev": 1.312}